Calculated positions (Å), displacements from the relaxed shape (Å), forces (kcal/mol/Å, ±0.2) and work on the way back, half of force times distance (kcal/mol), distorted molecules. Atoms in the order of the SMILES, hydrogens last

## c1cc(CCCC2CCC2)ccn1

atom x y z dx dy dz Fx Fy Fz work
C1 1.613 0.979 3.258 0.037 -0.001 -0.015 -59.5 -8.2 62.4 1.6
C2 0.975 -0.146 2.724 0.020 -0.020 0.014 -5.4 8.5 -3.7 0.2
C3 1.515 -0.739 1.596 -0.005 -0.003 0.004 -39.5 -15.4 18.9 -0.2
C4 0.837 -1.891 0.942 -0.024 0.024 0.008 16.7 -28.7 -14.2 0.6
C5 -0.438 -1.527 0.171 -0.042 -0.005 0.017 57.3 31.1 -18.4 1.4
C6 -0.115 -0.607 -1.035 0.000 -0.010 -0.013 -0.8 -3.1 25.3 0.1
C7 -1.360 -0.188 -1.728 0.022 -0.008 0.009 -33.7 15.5 -23.0 0.5
C8 -1.302 0.923 -2.838 0.001 0.012 -0.011 -19.8 -5.8 39.8 0.3
C9 -2.675 1.470 -2.320 -0.022 0.010 -0.006 30.6 -4.8 12.9 0.4
C10 -2.394 0.716 -0.999 -0.005 -0.005 -0.015 29.8 29.8 15.1 0.3
C11 2.653 -0.208 1.107 -0.043 -0.031 0.006 76.8 40.6 -30.3 2.4
C12 3.257 0.918 1.685 0.015 -0.017 -0.047 -61.6 -7.3 54.8 1.7
N13 2.700 1.508 2.830 -0.004 -0.012 0.026 66.7 4.7 -65.0 1.0
H14 1.178 1.461 4.201 0.029 0.002 0.056 11.7 -16.5 -32.5 0.8
H15 0.030 -0.500 3.122 -0.013 0.012 -0.025 3.7 0.8 3.4 0.1
H16 1.594 -2.398 0.258 0.022 -0.001 -0.002 -23.3 13.5 14.1 0.3
H17 0.591 -2.639 1.702 -0.005 0.008 0.003 -0.1 1.7 -0.1 0.0
H18 -0.860 -2.402 -0.193 0.026 0.028 0.014 -22.3 -39.7 -14.4 0.9
H19 -1.124 -1.046 0.809 -0.022 -0.011 -0.025 -20.6 14.1 19.4 0.1
H20 0.416 0.283 -0.669 0.016 -0.019 -0.001 -2.3 -2.2 -2.0 0.0
H21 0.557 -1.115 -1.718 -0.006 -0.023 0.006 3.8 -4.5 -3.7 0.0
H22 -1.936 -1.039 -2.140 -0.037 0.020 -0.009 10.3 2.2 3.4 0.2
H23 -1.270 0.578 -3.826 -0.033 -0.018 0.041 4.9 -6.7 -33.6 0.7
H24 -0.505 1.600 -2.610 -0.016 -0.005 0.003 12.2 10.8 -1.1 0.1
H25 -2.801 2.550 -2.235 -0.015 0.012 0.046 -2.2 -3.9 -5.2 0.1
H26 -3.467 0.998 -2.857 0.022 -0.017 -0.005 -15.7 -1.8 -8.5 0.1
H27 -3.228 0.289 -0.492 0.003 0.039 -0.011 -12.5 -11.6 8.9 0.3
H28 -1.853 1.398 -0.266 0.010 0.035 0.008 -13.3 -17.1 -18.7 0.4
H29 3.186 -0.601 0.232 -0.002 0.002 -0.003 -12.4 -3.0 6.4 0.0
H30 4.127 1.382 1.319 -0.031 0.006 -0.040 20.9 7.2 -10.3 0.1

Sum of the work: 14.5 kcal/mol. Energy above the relaxed shape: 14.6 kcal/mol

## N#C[C@@](O)(CO)CCC(=O)O

atom x y z dx dy dz Fx Fy Fz work
N1 -2.491 1.676 -1.340 0.000 0.000 0.000 -0.4 -0.3 -1.2 0.0
C2 -1.982 0.722 -0.931 0.000 0.000 0.000 5.2 -0.6 9.5 0.0
C3 -1.230 -0.432 -0.401 0.000 0.000 0.000 22.8 -12.9 -48.5 0.0
O4 -2.129 -1.511 -0.267 0.000 0.000 0.000 7.1 7.6 9.3 0.0
C5 -0.154 -0.811 -1.430 0.000 0.000 0.000 -10.0 -7.3 -29.1 0.0
O6 0.478 -2.000 -1.026 0.000 0.000 0.000 -0.5 0.8 0.6 0.0
C7 -0.409 -0.132 0.790 0.258 -0.060 -0.191 -188.1 33.8 122.5 37.0
C8 0.289 1.111 1.021 0.000 0.000 0.000 54.2 17.9 -24.8 0.0
C9 1.724 0.749 0.755 0.000 0.000 0.000 20.9 23.4 0.3 0.0
O10 2.154 -0.361 0.544 0.000 0.000 0.000 0.2 1.4 -0.6 0.0
O11 2.521 1.825 0.795 0.000 0.000 0.000 4.3 -1.4 0.0 0.0
H12 -1.577 -2.303 -0.298 0.000 0.000 0.000 0.1 -0.4 -0.3 0.0
H13 -0.652 -1.006 -2.379 0.000 0.000 0.000 3.6 -1.7 -3.5 0.0
H14 0.554 0.007 -1.573 0.000 0.000 0.000 -0.5 0.5 0.5 0.0
H15 1.169 -1.749 -0.400 0.000 0.000 0.000 0.0 -0.8 -0.3 0.0
H16 -0.177 -0.965 1.371 0.000 0.000 0.000 27.4 -33.7 6.3 0.0
H17 -1.525 0.129 1.619 0.000 0.000 0.000 59.9 -16.8 -42.3 0.0
H18 0.001 1.898 0.321 0.000 0.000 0.000 0.0 -0.5 -0.2 0.0
H19 0.274 1.580 2.005 0.000 0.000 0.000 -7.6 -10.0 1.8 0.0
H20 3.420 1.513 0.629 0.000 0.000 0.000 1.5 1.0 0.2 0.0

Sum of the work: 37.0 kcal/mol. Energy above the relaxed shape: 46.4 kcal/mol

## CCC(=O)OP(=O)(O)O

atom x y z dx dy dz Fx Fy Fz work
C1 -0.397 -2.676 -0.045 0.043 -0.012 -0.117 -69.0 65.0 111.3 8.4
C2 -0.660 -1.250 -0.575 -0.072 0.102 0.099 14.5 -234.8 -213.8 23.1
C3 -0.168 -0.229 0.054 -0.021 -0.056 -0.081 34.3 209.5 31.1 7.5
O4 0.282 -0.136 1.138 -0.011 0.080 -0.119 40.3 -30.8 87.1 6.6
O5 -0.371 0.966 -0.621 -0.057 -0.023 -0.072 10.3 13.3 6.3 0.7
P6 0.245 2.420 0.011 0.002 -0.007 0.036 -44.4 54.9 -259.1 4.9
O7 -0.368 3.516 -0.976 -0.047 0.003 -0.186 60.4 -92.9 101.3 11.0
O8 0.021 2.438 1.422 0.054 0.016 -0.085 -26.2 -72.5 218.1 10.6
O9 1.794 2.194 -0.070 -0.015 -0.052 0.075 43.7 21.6 -44.4 2.6
H10 -0.677 -3.528 -0.552 0.097 -0.039 0.001 -13.9 -27.3 -44.8 0.2
H11 -1.196 -2.609 0.833 -0.165 0.051 -0.152 40.1 -22.5 -23.7 2.1
H12 0.544 -2.838 0.438 -0.054 0.000 0.089 14.7 7.2 0.9 0.4
H13 -1.627 -1.116 -0.973 -0.006 0.047 -0.002 -27.8 6.5 0.2 -0.2
H14 -0.076 -1.461 -1.795 -0.068 -0.123 -0.197 -29.5 37.7 73.8 8.6
H15 0.208 1.453 2.064 0.033 -0.095 0.180 -15.4 86.0 -81.9 11.7
H16 2.272 2.605 -0.860 0.115 -0.145 0.026 -32.0 -21.0 37.5 -0.2

Sum of the work: 97.7 kcal/mol. Energy above the relaxed shape: 102.9 kcal/mol

## FC(F)[C@@H]1CCC=C1c1ccco1

atom x y z dx dy dz Fx Fy Fz work
F1 -2.071 -1.464 -0.856 0.000 0.000 0.000 0.3 0.4 -0.1 0.0
C2 -1.617 -0.271 -1.327 0.000 0.000 0.000 -0.5 -0.7 -0.7 0.0
F3 -2.023 -0.183 -2.624 0.000 0.000 0.000 0.2 0.2 0.3 0.0
C4 -0.106 -0.214 -1.260 0.000 0.000 0.000 0.4 -15.2 -14.0 0.0
C5 0.552 -1.469 -1.864 0.000 0.000 0.000 -0.2 -1.2 -2.0 0.0
C6 0.886 -2.377 -0.666 0.000 0.000 0.000 -1.5 2.7 -1.5 0.0
C7 0.901 -1.423 0.493 0.000 0.000 0.000 2.5 1.0 9.1 0.0
C8 0.376 -0.232 0.174 0.000 0.000 0.000 -2.5 -54.5 -78.1 0.0
C9 0.145 0.939 0.774 -0.071 0.026 -0.261 46.3 6.8 196.5 27.2
C10 -0.226 2.183 0.803 0.000 0.000 0.000 -31.3 65.1 -49.4 0.0
C11 -0.136 2.878 2.049 0.000 0.000 0.000 0.8 -0.5 3.7 0.0
C12 0.350 1.982 2.941 0.000 0.000 0.000 1.4 -31.8 -34.6 0.0
O13 0.570 0.781 2.345 0.000 0.000 0.000 -9.3 8.0 -27.0 0.0
H14 -2.114 0.518 -0.765 0.000 0.000 0.000 -0.5 -0.1 0.0 0.0
H15 0.189 0.699 -1.781 0.000 0.000 0.000 0.4 0.1 -0.2 0.0
H16 -0.087 -1.951 -2.600 0.000 0.000 0.000 0.1 -0.2 -0.3 0.0
H17 1.472 -1.171 -2.363 0.000 0.000 0.000 0.0 0.0 -0.1 0.0
H18 1.841 -2.888 -0.793 0.000 0.000 0.000 -0.1 0.2 0.6 0.0
H19 0.125 -3.146 -0.517 0.000 0.000 0.000 -0.1 0.0 0.2 0.0
H20 1.271 -1.679 1.476 0.000 0.000 0.000 -0.3 0.9 -0.3 0.0
H21 -0.562 2.577 -0.140 0.000 0.000 0.000 -5.2 16.8 -0.5 0.0
H22 -0.396 3.902 2.251 0.000 0.000 0.000 -1.0 -0.1 -3.7 0.0
H23 0.586 2.037 3.987 0.000 0.000 0.000 -0.1 1.9 2.0 0.0

Sum of the work: 27.2 kcal/mol. Energy above the relaxed shape: 33.2 kcal/mol

## N[C@@H](O)C(=O)NCc1ccc(F)cc1

atom x y z dx dy dz Fx Fy Fz work
N1 -0.829 -0.311 -3.334 -0.081 0.026 -0.201 244.7 38.5 471.5 56.8
C2 0.269 -1.395 -2.788 0.141 0.044 0.048 -179.6 2.2 -135.6 15.9
O3 1.355 -1.129 -3.407 -0.014 0.228 0.077 141.4 -9.9 -30.1 3.3
C4 0.392 -1.355 -1.452 0.015 0.181 -0.125 44.5 -111.4 338.3 30.9
O5 1.558 -2.044 -0.721 0.086 -0.149 0.191 -126.4 98.1 -109.4 23.2
N6 -0.884 -1.270 -0.470 -0.204 -0.028 0.084 273.4 -95.3 -61.5 29.1
C7 -0.616 -1.388 0.817 -0.011 -0.130 -0.079 -88.0 102.4 145.5 11.9
C8 -0.309 0.158 1.608 -0.045 0.069 0.129 111.4 -126.5 -116.3 14.4
C9 1.045 0.465 1.216 0.030 -0.159 -0.090 -78.3 136.0 88.9 16.0
C10 1.369 1.823 1.708 0.035 -0.051 -0.108 28.0 -21.0 24.6 0.3
C11 0.347 2.461 2.472 -0.012 -0.118 -0.030 154.8 118.2 -1.8 7.9
F12 0.502 3.817 3.234 -0.163 0.028 0.235 15.6 -74.3 -52.5 8.5
C13 -0.858 2.076 2.622 0.057 -0.005 -0.075 -103.6 164.8 135.6 8.4
C14 -1.163 0.905 2.300 0.054 0.080 0.124 -88.9 -164.6 -53.5 12.3
H15 -0.284 0.516 -2.919 -0.040 -0.017 0.093 -48.0 -21.2 -55.6 1.4
H16 -1.181 -0.419 -4.056 -0.144 -0.040 0.044 -153.0 -43.0 -362.1 -3.9
H17 -0.288 -2.377 -3.004 0.104 -0.023 0.135 21.8 16.8 -1.0 -0.9
H18 2.096 -1.467 -2.807 0.075 0.174 0.019 -21.6 13.3 -26.2 -0.1
H19 -1.419 -0.926 -1.062 0.035 -0.127 -0.039 -179.2 104.7 -119.8 7.4
H20 0.149 -2.040 1.104 -0.008 -0.050 -0.057 18.8 -23.8 1.4 -0.5
H21 -1.596 -1.435 1.378 -0.034 0.167 0.093 19.1 -32.0 -13.2 3.6
H22 1.694 -0.097 0.653 -0.066 -0.148 -0.117 26.4 -31.1 -23.9 -2.8
H23 2.450 2.201 1.772 0.132 -0.102 0.075 -43.7 -8.2 -9.9 2.8
H24 -1.524 2.723 3.340 0.120 0.060 0.099 27.2 -28.0 -41.4 1.3
H25 -2.138 0.501 2.434 0.072 0.083 0.115 -16.7 -4.9 8.0 0.3

Sum of the work: 247.6 kcal/mol. Energy above the relaxed shape: 267.0 kcal/mol